Computed proton affinities (isolated molecules, 298.15 K, ±0.6 kcal/mol):

COC1(C#Cc2cccc3ccncc23)CC2CCCCC2O1:

{"ion_formed": "COC1(C#Cc2cccc3cc[nH+]cc23)CC2CCCCC2O1", "atom": "N", "proton_affinity_kcal_per_mol": 231.5}

C[Si](C)(C)COO:

{"ion_formed": "C[Si](C)(C)C[OH+]O", "atom": "O", "proton_affinity_kcal_per_mol": 185.5}

COC(O)Cl:

{"ion_formed": "C[OH+]C(O)Cl", "atom": "O", "proton_affinity_kcal_per_mol": 179.2}

CC(C)CC(=O)C(O)C(N)=O:

{"ion_formed": "CC(C)CC(=O)C(O)C(N)=[OH+]", "atom": "O", "proton_affinity_kcal_per_mol": 209.7}

COC(=O)c1cc2ccc(OC(C)=O)cc2o1:

{"ion_formed": "COC(=[OH+])c1cc2ccc(OC(C)=O)cc2o1", "atom": "O", "proton_affinity_kcal_per_mol": 208.3}
{"ion_formed": "COC(=O)c1cc2ccc(OC(C)=[OH+])cc2o1", "atom": "O", "proton_affinity_kcal_per_mol": 199.8}
{"ion_formed": "C[OH+]C(=O)c1cc2ccc(OC(C)=O)cc2o1", "atom": "O", "proton_affinity_kcal_per_mol": 186.5}
{"ion_formed": "COC(=O)c1cc2ccc([OH+]C(C)=O)cc2o1", "atom": "O", "proton_affinity_kcal_per_mol": 181.3}

COC(=O)C1CC(=O)N(C(N)=O)C1:

{"ion_formed": "COC(=O)C1CC(=O)N(C(N)=[OH+])C1", "atom": "O", "proton_affinity_kcal_per_mol": 214.0}
{"ion_formed": "COC(=O)C1CC(=[OH+])N(C(N)=O)C1", "atom": "O", "proton_affinity_kcal_per_mol": 211.7}
{"ion_formed": "COC(=[OH+])C1CC(=O)N(C(N)=O)C1", "atom": "O", "proton_affinity_kcal_per_mol": 194.6}

O=C(Cc1ccc(C(F)(F)F)cc1)N=CB(O)O:

{"ion_formed": "O=C(Cc1ccc(C(F)(F)F)cc1)[NH+]=CB(O)O", "atom": "N", "proton_affinity_kcal_per_mol": 214.1}
{"ion_formed": "OB(O)C=NC(=[OH+])Cc1ccc(C(F)(F)F)cc1", "atom": "O", "proton_affinity_kcal_per_mol": 206.6}

CS(=O)(=O)C1CCN(c2ccccc2)C1:

{"ion_formed": "CS(=O)(=O)C1CC[NH+](c2ccccc2)C1", "atom": "N", "proton_affinity_kcal_per_mol": 227.7}